Conformers, calculated (isolated molecules, atoms numbered as in the SMILES, hydrogens last, ±0.1 kcal/mol):

**CP(C)C[C@](C)(CCC(=O)c1cccnn1)c1cnns1**

conformer	shape	energy above the lowest (kcal/mol)
1	C1-P2-C4-C5 -98°; P2-C4-C5-C6 64°; C4-C5-C7-C8 -53°; C5-C7-C8-C9 -73°; C7-C8-C9-O10 -74°	0.00
2	C1-P2-C4-C5 167°; P2-C4-C5-C6 -65°; C4-C5-C7-C8 179°; C5-C7-C8-C9 -178°; C7-C8-C9-O10 -97°	1.81
3	C1-P2-C4-C5 -172°; P2-C4-C5-C6 173°; C4-C5-C7-C8 53°; C5-C7-C8-C9 178°; C7-C8-C9-O10 -2°	2.28
4	C1-P2-C4-C5 98°; P2-C4-C5-C6 65°; C4-C5-C7-C8 -177°; C5-C7-C8-C9 174°; C7-C8-C9-O10 -5°	2.44
5	C1-P2-C4-C5 -159°; P2-C4-C5-C6 -59°; C4-C5-C7-C8 -172°; C5-C7-C8-C9 -171°; C7-C8-C9-O10 -98°	3.04

**O=C(O)/C=C/c1cccc([C@H]2CO2)c1**

conformer	shape	energy above the lowest (kcal/mol)
1	O1-C2-O3-H15 0°; O1-C2-C4-C5 -1°; C4-C5-C6-C7 175°; C9-C10-C11-C12 129°	0.00
2	O1-C2-O3-H15 0°; O1-C2-C4-C5 1°; C4-C5-C6-C7 -174°; C9-C10-C11-C12 -49°	0.11
3	O1-C2-O3-H15 0°; O1-C2-C4-C5 0°; C4-C5-C6-C7 -8°; C9-C10-C11-C12 -51°	0.14
4	O1-C2-O3-H15 0°; O1-C2-C4-C5 0°; C4-C5-C6-C7 1°; C9-C10-C11-C12 130°	0.14
5	O1-C2-O3-H15 0°; O1-C2-C4-C5 179°; C4-C5-C6-C7 173°; C9-C10-C11-C12 126°	0.45

**C=CO[C@H](C#CC)/C=C/O**

conformer	shape	energy above the lowest (kcal/mol)
1	C1-C2-O3-C4 4°; C2-O3-C4-C5 -74°; O3-C4-C8-C9 121°; C8-C9-O10-H20 2°	0.00
2	C1-C2-O3-C4 3°; C2-O3-C4-C5 -72°; O3-C4-C8-C9 -114°; C8-C9-O10-H20 -1°	0.17
3	C1-C2-O3-C4 4°; C2-O3-C4-C5 -73°; O3-C4-C8-C9 121°; C8-C9-O10-H20 180°	1.06
4	C1-C2-O3-C4 4°; C2-O3-C4-C5 -73°; O3-C4-C8-C9 -2°; C8-C9-O10-H20 0°	1.30
5	C1-C2-O3-C4 0°; C2-O3-C4-C5 -159°; O3-C4-C8-C9 -124°; C8-C9-O10-H20 0°	1.43

**O=C(Nc1nn[nH]c1Br)[C@H]1CCCC[C@@H]1B(O)O**

conformer	shape	energy above the lowest (kcal/mol)
1	O1-C2-N3-C4 7°; C2-N3-C4-N5 127°; O1-C2-C10-C11 -93°; C14-C15-B16-O17 -13°; C15-B16-O17-H31 1°; C2 on C10 equatorial; B16 on C15 equatorial; hydrogen bond O18-H···O1 1.95 Å	0.00
2	O1-C2-N3-C4 -15°; C2-N3-C4-N5 -118°; O1-C2-C10-C11 104°; C14-C15-B16-O17 169°; C15-B16-O17-H31 2°; C2 on C10 equatorial; B16 on C15 equatorial	4.04
3	O1-C2-N3-C4 -169°; C2-N3-C4-N5 31°; O1-C2-C10-C11 -49°; C14-C15-B16-O17 170°; C15-B16-O17-H31 178°; C2 on C10 equatorial; B16 on C15 equatorial	5.91
4	O1-C2-N3-C4 -174°; C2-N3-C4-N5 51°; O1-C2-C10-C11 -58°; C14-C15-B16-O17 -30°; C15-B16-O17-H31 -172°	11.20